Deprotonation enthalpies, computed (isolated molecules, 298.15 K, from a machine-learned potential, ±0.5 kcal/mol)

CCC(CCSC)CS(C)(=O)=O:

ion formed: atom, deprotonation enthalpy (kcal/mol)
CCC([CH-]S(C)(=O)=O)CCSC: C, 363.7
[CH2-]S(=O)(=O)CC(CC)CCSC: C, 365.8

OCCc1ccon1:

[O-]CCc1ccon1: O, 367.3

NCCC(=O)Cc1ccccc1:

NCCC(=O)[CH-]c1ccccc1: C, 350.2
NC[CH-]C(=O)Cc1ccccc1: C, 357.7
[NH-]CCC(=O)Cc1ccccc1: N, 382.9

CC(=O)NCS(=O)(=O)NCO:

CC(=O)[N-]CS(=O)(=O)NCO: N, 334.8
CC(=O)NCS(=O)(=O)NC[O-]: O, 335.8
CC(=O)NCS(=O)(=O)[N-]CO: N, 336.2
[CH2-]C(=O)NCS(=O)(=O)NCO: C, 347.7
CC(=O)N[CH-]S(=O)(=O)NCO: C, 356.6